**Isomers (calculated, gas phase, 298.15 K, ±1.2 kJ/mol)**

C5H6BrNO3:

{"isomer": "C=CO[C@H](Br)/C=C/[N+](=O)[O-]", "enthalpy_above_the_lowest_of_these_kj_per_mol": 0.0}
{"isomer": "C=CO[C@H](Br)/C=C\\[N+](=O)[O-]", "enthalpy_above_the_lowest_of_these_kj_per_mol": 8.3}

C12H16N4O4S2:

{"isomer": "N#Cc1cc(S[C@H]2CN[C@@H]2NS(=O)(=O)C2CCOCC2)no1", "enthalpy_above_the_lowest_of_these_kj_per_mol": 0.0}
{"isomer": "N#Cc1cc(S[C@H]2CN[C@H]2NS(=O)(=O)C2CCOCC2)no1", "enthalpy_above_the_lowest_of_these_kj_per_mol": 5.9}

C12H14BrF2NO2:

{"isomer": "CC(C)(C)c1c(OC(F)F)ccc(/C=N/O)c1Br", "enthalpy_above_the_lowest_of_these_kj_per_mol": 0.0}
{"isomer": "CC(C)(C)c1c(OC(F)F)ccc(/C=N\\O)c1Br", "enthalpy_above_the_lowest_of_these_kj_per_mol": 7.8}